Vibrations, calculated (isolated molecules, harmonic)

COC(=O)[C@H]1CCCC[C@@H]1C(F)(F)F, C9H13F3O2:

Harmonic vibrations (cm^-1): 31, 57, 81, 112, 130, 155, 175, 224, 238, 259, 270, 330, 334, 364, 412, 455, 484, 504, 564, 581, 697, 740, 763, 806, 849, 870, 892, 920, 941, 981, 1010, 1055, 1070, 1082, 1118, 1124, 1149, 1176, 1186, 1208, 1212, 1230, 1248, 1284, 1289, 1298, 1328, 1360, 1365, 1376, 1384, 1396, 1411, 1424, 1479, 1493, 1494, 1496, 1502, 1508, 1512, 1793, 3025, 3030, 3037, 3041, 3061, 3068, 3075, 3084, 3087, 3093, 3104, 3152, 3182
Zero-point energy: 137.7 kcal/mol
Entropy at 298.15 K (vibrations below 60 cm^-1 counted as 60): 481.6 J/(mol K)
Rotational constants (GHz): 0.817, 0.638, 0.419

CC#C[C@H]1O[C@H]1c1ccco1, C9H8O2:

Harmonic vibrations (cm^-1): 19, 31, 52, 115, 143, 187, 260, 318, 368, 432, 513, 536, 609, 670, 689, 748, 811, 835, 862, 882, 896, 903, 966, 1025, 1056, 1057, 1074, 1104, 1123, 1169, 1187, 1235, 1256, 1276, 1383, 1413, 1420, 1473, 1490, 1492, 1548, 1648, 2322, 3050, 3126, 3127, 3139, 3151, 3261, 3277, 3293
Zero-point energy: 91.5 kcal/mol
Entropy at 298.15 K (vibrations below 60 cm^-1 counted as 60): 427.4 J/(mol K)
Rotational constants (GHz): 1.610, 0.811, 0.610

O=C(NCC(F)(F)F)OCCl, C4H5ClF3NO2:

Harmonic vibrations (cm^-1): 24, 38, 61, 77, 88, 221, 240, 300, 339, 375, 427, 468, 526, 537, 601, 669, 697, 751, 786, 851, 894, 1008, 1038, 1079, 1191, 1204, 1218, 1249, 1303, 1313, 1341, 1378, 1436, 1477, 1483, 1574, 1824, 3088, 3129, 3158, 3211, 3660
Zero-point energy: 66.2 kcal/mol
Entropy at 298.15 K (vibrations below 60 cm^-1 counted as 60): 446.0 J/(mol K)
Rotational constants (GHz): 2.024, 0.410, 0.389

O=C(O)CNS(=O)(=O)c1cccc(F)c1, C8H8FNO4S:

Harmonic vibrations (cm^-1): 30, 37, 55, 75, 110, 164, 216, 230, 246, 306, 317, 346, 388, 448, 464, 492, 513, 525, 533, 583, 605, 623, 651, 663, 694, 716, 806, 847, 896, 902, 914, 927, 998, 1017, 1031, 1090, 1110, 1146, 1174, 1182, 1204, 1249, 1264, 1298, 1324, 1340, 1396, 1421, 1465, 1475, 1487, 1515, 1640, 1646, 1823, 3067, 3133, 3199, 3216, 3221, 3222, 3548, 3767
Zero-point energy: 102.9 kcal/mol
Entropy at 298.15 K (vibrations below 60 cm^-1 counted as 60): 487.9 J/(mol K)
Rotational constants (GHz): 0.681, 0.489, 0.376

COCC/C(=N/C[C@H]1CO1)OC, C8H15NO3:

Harmonic vibrations (cm^-1): 28, 43, 61, 74, 86, 97, 131, 141, 201, 223, 237, 249, 276, 295, 402, 427, 451, 562, 589, 643, 823, 825, 859, 882, 902, 998, 1010, 1069, 1086, 1100, 1108, 1122, 1150, 1157, 1172, 1177, 1179, 1186, 1189, 1231, 1232, 1251, 1260, 1284, 1316, 1363, 1367, 1439, 1461, 1478, 1484, 1484, 1488, 1500, 1514, 1514, 1515, 1528, 1538, 1740, 2995, 3016, 3022, 3043, 3049, 3050, 3056, 3066, 3091, 3111, 3122, 3141, 3142, 3162, 3207
Zero-point energy: 145.1 kcal/mol
Entropy at 298.15 K (vibrations below 60 cm^-1 counted as 60): 503.8 J/(mol K)
Rotational constants (GHz): 1.108, 0.435, 0.323